# Molecules in contact (computed, gas phase, best geometry found, against the relaxed molecules far apart, from a machine-learned potential, ±0.1 kcal/mol)

pair,energy gained on contact (kcal/mol)
C[Si](C)(C)C=S with Oc1ccccc1,7.1